Computed forces (±0.00018 hartree/bohr), one bond to hydrogen stretched or pressed. Atoms in the order of the SMILES, hydrogens last

molecule,bond,relaxed length (bohr),length (bohr),"force on H, away from its neighbour (hartree/bohr)",energy above the relaxed shape (hartree)
CC#C/C=C\N(C)CCC,C10–H25,2.058,2.675,-0.0872,0.0366